# Calculated electron affinities of radicals (isolated molecules, 298.15 K, from a machine-learned potential, ±1.9 kJ/mol)

radical: anion | electron affinity (kJ/mol)
- N#C[C]1C=COC=C1: N#C[C-]1C=COC=C1 | 117.2
- CSC[C](C)C(N)=O: CSC[C-](C)C(N)=O | 155.4
- CSCC(C)C([NH])=O: CSCC(C)C([NH-])=O | 295.5